Bond dissociation enthalpies, calculated (isolated molecules, 298.15 K, some bonds left out, ±2 kJ/mol)

**CCn1cccc1N**

bond,radicals formed,bond dissociation enthalpy (kJ/mol)
C-C,[CH3] + [CH2]n1cccc1N,348.1
C-N,[CH2]C + NC1=CC=C[N]1,267.0
C-N,CCn1[c]ccc1 + [NH2],453.8
C-H,[CH2]Cn1cccc1N + [H],426.4
C-H,C[CH]n1cccc1N + [H],400.6
C-H,CCn1[c]ccc1N + [H],499.2
C-H,CCn1c[c]cc1N + [H],497.1
C-H,CCn1cc[c]c1N + [H],498.6
N-H,CCn1cccc1[NH] + [H],321.3

**CCn1cnc(SC)n1**

bond,radicals formed,bond dissociation enthalpy (kJ/mol)
C-C,[CH3] + [CH2]n1cnc(SC)n1,355.3
C-N,[CH2]C + CSC1=N[N]C=N1,354.1
C-S,CCn1cn[c]n1 + C[S],387.7
C-S,CCn1cnc([S])n1 + [CH3],297.1
C-H,[CH2]Cn1cnc(SC)n1 + [H],431.2
C-H,C[CH]n1cnc(SC)n1 + [H],389.1
C-H,CCn1[c]nc(SC)n1 + [H],494.6
C-H,[CH2]Sc1ncn(CC)n1 + [H],397.7

**CCn1cncn1**

bond,radicals formed,bond dissociation enthalpy (kJ/mol)
C-C,[CH3] + [CH2]n1cncn1,358.4
C-N,[CH2]C + C1=NC=N[N]1,404.9
C-H,[CH2]Cn1cncn1 + [H],431.2
C-H,C[CH]n1cncn1 + [H],391.6
C-H,CCn1[c]ncn1 + [H],495.2
C-H,CCn1cn[c]n1 + [H],495.4

**CCn1nc(COc2cnc([N+](=O)[O-])nn2)nc1C(N)=O**

bond,radicals formed,bond dissociation enthalpy (kJ/mol)
C-C,[CH3] + [CH2]n1nc(COc2cnc([N+](=O)[O-])nn2)nc1C(N)=O,361.6
C-N,[CH2]C + NC(=O)C1=NC(COc2cnc([N+](=O)[O-])nn2)=N[N]1,425.9
C-C,CCn1n[c]nc1C(N)=O + [CH2]Oc1cnc([N+](=O)[O-])nn1,458.5
C-O,[CH2]c1nc(C(N)=O)n(CC)n1 + [O]c1cnc([N+](=O)[O-])nn1,266.9
C-O,CCn1nc(C[O])nc1C(N)=O + O=[N+]([O-])c1nc[c]nn1,451.8
C-C,CCn1[c]nc(COc2cnc([N+](=O)[O-])nn2)n1 + N[C]=O,462.3
C-N,CCn1nc(COc2cnc([N+](=O)[O-])nn2)nc1[C]=O + [NH2],444.2
C-H,[CH2]Cn1nc(COc2cnc([N+](=O)[O-])nn2)nc1C(N)=O + [H],433.0
C-H,C[CH]n1nc(COc2cnc([N+](=O)[O-])nn2)nc1C(N)=O + [H],390.9
C-H,CCn1nc([CH]Oc2cnc([N+](=O)[O-])nn2)nc1C(N)=O + [H],380.2
C-H,CCn1nc(COc2[c]nc([N+](=O)[O-])nn2)nc1C(N)=O + [H],450.6
N-H,CCn1nc(COc2cnc([N+](=O)[O-])nn2)nc1C([NH])=O + [H],490.4

**CCn1nc(F)c(C)c1C**

bond,radicals formed,bond dissociation enthalpy (kJ/mol)
C-C,[CH3] + [CH2]n1nc(F)c(C)c1C,348.2
C-N,[CH2]C + CC1=C(C)C(F)=N[N]1,372.5
C-F,CCn1n[c]c(C)c1C + [F],542.7
C-C,CCn1nc(F)[c]c1C + [CH3],467.9
C-C,CCn1[c]c(C)c(F)n1 + [CH3],464.7
C-H,[CH2]Cn1nc(F)c(C)c1C + [H],429.1
C-H,C[CH]n1nc(F)c(C)c1C + [H],383.6
C-H,[CH2]c1c(F)nn(CC)c1C + [H],379.0
C-H,[CH2]c1c(C)c(F)nn1CC + [H],371.4

**CCn1nc([Si](C)(C)C)nc1CCCO**

bond,radicals formed,bond dissociation enthalpy (kJ/mol)
C-C,[CH3] + [CH2]n1nc([Si](C)(C)C)nc1CCCO,356.9
C-N,[CH2]C + C[Si](C)(C)C1=N[N]C(CCCO)=N1,391.3
C-Si,CCn1n[c]nc1CCCO + C[Si](C)C,464.9
C-Si,CCn1nc([Si](C)C)nc1CCCO + [CH3],385.6
C-C,CCn1[c]nc([Si](C)(C)C)n1 + [CH2]CCO,478.0
C-C,[CH2]c1nc([Si](C)(C)C)nn1CC + [CH2]CO,349.0
C-C,[CH2]Cc1nc([Si](C)(C)C)nn1CC + [CH2]O,377.9
C-O,[CH2]CCc1nc([Si](C)(C)C)nn1CC + [OH],409.4
C-H,[CH2]Cn1nc([Si](C)(C)C)nc1CCCO + [H],430.2
C-H,C[CH]n1nc([Si](C)(C)C)nc1CCCO + [H],390.0
C-H,[CH2][Si](C)(C)c1nc(CCCO)n(CC)n1 + [H],424.7
C-H,CCn1nc([Si](C)(C)C)nc1[CH]CCO + [H],385.3
C-H,CCn1nc([Si](C)(C)C)nc1C[CH]CO + [H],417.8
C-H,CCn1nc([Si](C)(C)C)nc1CC[CH]O + [H],387.2
O-H,CCn1nc([Si](C)(C)C)nc1CCC[O] + [H],446.9

**CCn1nccc1N(C)C**

bond,radicals formed,bond dissociation enthalpy (kJ/mol)
C-C,[CH3] + [CH2]n1nccc1N(C)C,350.2
C-N,[CH2]C + CN(C)C1=CC=N[N]1,311.7
C-N,CCn1[c]ccn1 + C[N]C,422.4
C-N,CCn1nccc1[N]C + [CH3],268.3
C-H,[CH2]Cn1nccc1N(C)C + [H],427.5
C-H,C[CH]n1nccc1N(C)C + [H],385.4
C-H,CCn1n[c]cc1N(C)C + [H],486.3
C-H,CCn1nc[c]c1N(C)C + [H],502.6
C-H,[CH2]N(C)c1ccnn1CC + [H],391.5

**CCn1nccn1**

bond,radicals formed,bond dissociation enthalpy (kJ/mol)
C-C,[CH3] + [CH2]n1nccn1,354.9
C-H,[CH2]Cn1nccn1 + [H],432.2
C-H,C[CH]n1nccn1 + [H],387.4
C-H,CCn1n[c]cn1 + [H],500.7